## Bond dissociation enthalpies, calculated (gas phase, 298.15 K, some bonds left out, ±0.6 kcal/mol)

### COc1ccc(C(O)=CC(=O)CC(C)=O)cc1

| bond | radicals formed | bond dissociation enthalpy (kcal/mol) |
| --- | --- | --- |
| C-O | COc1ccc([C]=CC(=O)CC(C)=O)cc1 + [OH] | 116.9 |
| C-H | COc1ccc(C(O)=[C]C(=O)CC(C)=O)cc1 + [H] | 116.2 |
| C-H | COc1[c]cc(C(O)=CC(=O)CC(C)=O)cc1 + [H] | 112.7 |
| C-H | COc1c[c]c(C(O)=CC(=O)CC(C)=O)cc1 + [H] | 112.1 |
| C-C | [CH]=C(O)c1ccc(OC)cc1 + CC(=O)C[C]=O | 112.0 |
| C-O | C[O] + CC(=O)CC(=O)C=C(O)c1cc[c]cc1 | 103.0 |
| C-H | [CH2]Oc1ccc(C(O)=CC(=O)CC(C)=O)cc1 + [H] | 98.1 |
| C-H | [CH2]C(=O)CC(=O)C=C(O)c1ccc(OC)cc1 + [H] | 96.2 |
| O-H | COc1ccc(C([O])=CC(=O)CC(C)=O)cc1 + [H] | 93.5 |
| C-H | COc1ccc(C(O)=CC(=O)[CH]C(C)=O)cc1 + [H] | 90.6 |
| C-C | COc1ccc(C(O)=CC(=O)C[C]=O)cc1 + [CH3] | 85.8 |
| C-C | COc1ccc(C(O)=C[C]=O)cc1 + [CH2]C(C)=O | 82.2 |
| C-C | [CH2]C(=O)C=C(O)c1ccc(OC)cc1 + C[C]=O | 76.7 |
| C-O | [CH3] + CC(=O)CC(=O)C=C(O)c1ccc([O])cc1 | 64.9 |

### CSCOCCc1cncc2cnccc12

| bond | radicals formed | bond dissociation enthalpy (kcal/mol) |
| --- | --- | --- |
| C-H | CSCOCCc1cncc2cnc[c]c12 + [H] | 113.7 |
| C-H | CSCOCCc1cncc2cn[c]cc12 + [H] | 108.8 |
| C-H | CSCOCCc1[c]ncc2cnccc12 + [H] | 108.3 |
| C-C | [CH2]COCSC + [c]1cncc2cnccc12 | 106.5 |
| C-H | CSCOCCc1cn[c]c2cnccc12 + [H] | 106.5 |
| C-H | CSCOCCc1cncc2[c]nccc12 + [H] | 106.2 |
| C-H | CSCO[CH]Cc1cncc2cnccc12 + [H] | 96.9 |
| C-H | [CH2]SCOCCc1cncc2cnccc12 + [H] | 95.0 |
| C-H | CS[CH]OCCc1cncc2cnccc12 + [H] | 94.5 |
| C-H | CSCOC[CH]c1cncc2cnccc12 + [H] | 89.3 |
| C-O | CSC[O] + [CH2]Cc1cncc2cnccc12 | 86.6 |
| C-O | [CH2]SC + [O]CCc1cncc2cnccc12 | 81.2 |
| C-C | [CH2]OCSC + [CH2]c1cncc2cnccc12 | 75.8 |
| C-S | [CH3] + [S]COCCc1cncc2cnccc12 | 75.4 |
| C-S | C[S] + [CH2]OCCc1cncc2cnccc12 | 72.8 |

### OCC1CCC(Cl)C1

| bond | radicals formed | bond dissociation enthalpy (kcal/mol) |
| --- | --- | --- |
| O-H | [O]CC1CCC(Cl)C1 + [H] | 104.7 |
| C-H | OCC1[CH]CC(Cl)C1 + [H] | 97.0 |
| C-H | OCC1C[CH]C(Cl)C1 + [H] | 96.5 |
| C-H | OCC1[CH]C(Cl)CC1 + [H] | 96.5 |
| C-H | OC[C]1CCC(Cl)C1 + [H] | 96.2 |
| C-H | OCC1CC[C](Cl)C1 + [H] | 95.8 |
| C-O | [OH] + [CH2]C1CCC(Cl)C1 | 95.2 |
| C-H | O[CH]C1CCC(Cl)C1 + [H] | 94.2 |
| C-C | [CH2]O + ClC1C[CH]CC1 | 84.1 |
| C-Cl | OCC1C[CH]CC1 + [Cl] | 84.0 |

### CC(=O)c1ccncc1Br

| bond | radicals formed | bond dissociation enthalpy (kcal/mol) |
| --- | --- | --- |
| C-H | CC(=O)c1[c]cncc1Br + [H] | 114.5 |
| C-H | CC(=O)c1c[c]ncc1Br + [H] | 108.6 |
| C-H | CC(=O)c1ccn[c]c1Br + [H] | 108.5 |
| C-H | [CH2]C(=O)c1ccncc1Br + [H] | 94.9 |
| C-C | C[C]=O + Brc1[c]ccnc1 | 93.5 |
| C-C | [CH3] + O=[C]c1ccncc1Br | 84.0 |
| C-Br | CC(=O)c1[c]cncc1 + [Br] | 77.1 |